## Conformers (calculated, gas phase, atoms numbered as in the SMILES, hydrogens last, from a machine-learned potential, ±0.4 kJ/mol)

### NC[C@@H](OC(=O)O)[C@H]1CCC[C@H](S)C1

conformer: shape, relative energy (kJ/mol)
1: H15-N1-C2-C3 -70°; N1-C2-C3-O4 58°; C2-C3-O4-C5 -130°; C3-O4-C5-O6 -2°; O4-C5-O7-H20 179°; C3 on C8 axial; S13 on C12 equatorial, 0.0
2: H15-N1-C2-C3 63°; N1-C2-C3-O4 -67°; C2-C3-O4-C5 -90°; C3-O4-C5-O6 -1°; O4-C5-O7-H20 180°; C3 on C8 axial; S13 on C12 equatorial, 0.0
3: H15-N1-C2-C3 -78°; N1-C2-C3-O4 171°; C2-C3-O4-C5 -83°; C3-O4-C5-O6 0°; O4-C5-O7-H20 180°; C3 on C8 equatorial; S13 on C12 axial, 0.8
4: H15-N1-C2-C3 176°; N1-C2-C3-O4 66°; C2-C3-O4-C5 -152°; C3-O4-C5-O6 0°; O4-C5-O7-H20 -180°; C3 on C8 equatorial; S13 on C12 axial, 0.9
5: H15-N1-C2-C3 -62°; N1-C2-C3-O4 -65°; C2-C3-O4-C5 -87°; C3-O4-C5-O6 -1°; O4-C5-O7-H20 1°; C3 on C8 axial; S13 on C12 equatorial, 8.4

### CO[C@@H]1C[C@@]2(B(O)O)C[C@H]2[C@](N(C(C)=O)C(C)=O)(S(N)(=O)=O)C1

1: C1-O2-C3-C4 -72°; C4-C5-B6-O7 76°; C5-B6-O7-H30 -177°; C5-B6-O8-H31 1°; C10-C11-N12-C13 -177°; hydrogen bond O8-H···O21 2.00 Å; hydrogen bond N20-H···O15 1.92 Å, 0.0
2: C1-O2-C3-C4 -73°; C4-C5-B6-O7 3°; C5-B6-O7-H30 -180°; C5-B6-O8-H31 3°; C10-C11-N12-C13 132°; hydrogen bond N20-H···O18 2.09 Å, 22.4
3: C1-O2-C3-C4 -161°; C4-C5-B6-O7 170°; C5-B6-O7-H30 176°; C5-B6-O8-H31 -1°; C10-C11-N12-C13 -175°; hydrogen bond N20-H···O15 2.00 Å, 26.6
4: C1-O2-C3-C4 -161°; C4-C5-B6-O7 177°; C5-B6-O7-H30 178°; C5-B6-O8-H31 -179°; C10-C11-N12-C13 -38°; hydrogen bond N20-H···O15 2.24 Å, 34.7
5: C1-O2-C3-C4 -167°; C4-C5-B6-O7 172°; C5-B6-O7-H30 178°; C5-B6-O8-H31 -3°; C10-C11-N12-C13 -26°, 43.2

### O=C(N[C@@H](Nc1cnon1)c1nncs1)c1cccnc1

1: O1-C2-N3-C4 -2°; C2-N3-C4-N5 65°; N3-C4-N5-C6 56°; C4-N5-C6-C7 -165°; N3-C4-C11-N12 16°, 0.0
2: O1-C2-N3-C4 -5°; C2-N3-C4-N5 68°; N3-C4-N5-C6 52°; C4-N5-C6-C7 33°; N3-C4-C11-N12 8°, 4.2
3: O1-C2-N3-C4 -6°; C2-N3-C4-N5 70°; N3-C4-N5-C6 51°; C4-N5-C6-C7 31°; N3-C4-C11-N12 10°, 5.6
4: O1-C2-N3-C4 -5°; C2-N3-C4-N5 68°; N3-C4-N5-C6 52°; C4-N5-C6-C7 36°; N3-C4-C11-N12 6°, 6.6
5: O1-C2-N3-C4 9°; C2-N3-C4-N5 -61°; N3-C4-N5-C6 -73°; C4-N5-C6-C7 167°; N3-C4-C11-N12 34°; hydrogen bond N5-H···O1 2.16 Å, 8.9

### C[Si](C)(C)n1cc(/C=N/O)c(C(=O)Oc2cccc(NO)c2)n1

1: C1-Si2-N5-C6 118°; C6-C7-C8-N9 0°; C8-N9-O10-H35 180°; C7-C11-C12-O13 -3°; C11-C12-O14-C15 178°, 0.0
2: C1-Si2-N5-C6 2°; C6-C7-C8-N9 1°; C8-N9-O10-H35 -179°; C7-C11-C12-O13 -4°; C11-C12-O14-C15 177°, 0.4
3: C1-Si2-N5-C6 -2°; C6-C7-C8-N9 2°; C8-N9-O10-H35 -180°; C7-C11-C12-O13 -2°; C11-C12-O14-C15 -180°, 1.1
4: C1-Si2-N5-C6 124°; C6-C7-C8-N9 0°; C8-N9-O10-H35 -180°; C7-C11-C12-O13 0°; C11-C12-O14-C15 179°, 1.2
5: C1-Si2-N5-C6 119°; C6-C7-C8-N9 0°; C8-N9-O10-H35 -180°; C7-C11-C12-O13 175°; C11-C12-O14-C15 179°, 5.3

### C#C/C=C\[C@@H](O)c1ccc(C#N)cc1

1: C3-C4-C5-O6 131°; C4-C5-O6-H19 -61°; C4-C5-C7-C8 71°, 0.0
2: C3-C4-C5-O6 139°; C4-C5-O6-H19 -177°; C4-C5-C7-C8 -89°, 2.5
3: C3-C4-C5-O6 -56°; C4-C5-O6-H19 58°; C4-C5-C7-C8 33°, 10.5

### CS[C@@]1(C(=O)C(N)=O)CC[C@@H](P(C)C)C[C@@](S)(Sc2nn[nH]n2)C1

1: C1-S2-C3-C4 72°; S2-C3-C4-O5 -98°; C3-C4-C6-N7 -174°; C4-C6-N7-H28 180°; C10-C11-P12-C13 -74°, 0.0
2: C1-S2-C3-C4 70°; S2-C3-C4-O5 -96°; C3-C4-C6-N7 -180°; C4-C6-N7-H28 4°; C10-C11-P12-C13 179°, 5.0
3: C1-S2-C3-C4 -69°; S2-C3-C4-O5 105°; C3-C4-C6-N7 174°; C4-C6-N7-H28 178°; C10-C11-P12-C13 -171°, 8.3
4: C1-S2-C3-C4 -66°; S2-C3-C4-O5 100°; C3-C4-C6-N7 179°; C4-C6-N7-H28 178°; C10-C11-P12-C13 -60°, 12.7
5: C1-S2-C3-C4 72°; S2-C3-C4-O5 -89°; C3-C4-C6-N7 -174°; C4-C6-N7-H28 -1°; C10-C11-P12-C13 -166°, 15.8